## Conformers (calculated, isolated molecules, atoms numbered as in the SMILES, hydrogens last, machine-learned potential, ±0.1 kcal/mol)

### NN[C@H]1C[C@@H](NC(=O)c2cnc3ccncc3n2)SC[C@@H]1O

{"conformer": "1", "shape": "H23-N1-N2-C3 85°; N1-N2-C3-C4 70°; C4-C5-N6-C7 -87°; C5-N6-C7-O8 -2°; N6-C7-C9-C10 177°; N2 on C3 equatorial; N6 on C5 equatorial; O22 on C21 equatorial", "delta_e_kcal_per_mol": 0.00}
{"conformer": "2", "shape": "H23-N1-N2-C3 35°; N1-N2-C3-C4 -52°; C4-C5-N6-C7 -92°; C5-N6-C7-O8 -2°; N6-C7-C9-C10 178°; N2 on C3 equatorial; N6 on C5 equatorial; O22 on C21 equatorial", "delta_e_kcal_per_mol": 0.46}
{"conformer": "3", "shape": "H23-N1-N2-C3 -154°; N1-N2-C3-C4 72°; C4-C5-N6-C7 -136°; C5-N6-C7-O8 3°; N6-C7-C9-C10 -177°; N2 on C3 equatorial; N6 on C5 equatorial; O22 on C21 equatorial", "delta_e_kcal_per_mol": 0.51}
{"conformer": "4", "shape": "H23-N1-N2-C3 32°; N1-N2-C3-C4 73°; C4-C5-N6-C7 -135°; C5-N6-C7-O8 4°; N6-C7-C9-C10 -178°; N2 on C3 equatorial; N6 on C5 equatorial; O22 on C21 equatorial", "delta_e_kcal_per_mol": 1.01}
{"conformer": "5", "shape": "H23-N1-N2-C3 87°; N1-N2-C3-C4 -50°; C4-C5-N6-C7 -72°; C5-N6-C7-O8 4°; N6-C7-C9-C10 -179°", "delta_e_kcal_per_mol": 4.00}

### NN[C@H]1CC(NO)(NO)[C@H]2NCC[C@@H]21

{"conformer": "1", "shape": "H15-N1-N2-C3 156°; N1-N2-C3-C4 62°; C4-C5-N6-O7 -177°; C5-N6-O7-H22 -77°; C4-C5-N8-O9 65°; hydrogen bond O7-H···N11 2.04 Å", "delta_e_kcal_per_mol": 0.00}
{"conformer": "2", "shape": "H15-N1-N2-C3 -156°; N1-N2-C3-C4 180°; C4-C5-N6-O7 -156°; C5-N6-O7-H22 -78°; C4-C5-N8-O9 -178°; hydrogen bond O7-H···O9 2.12 Å; hydrogen bond O9-H···N11 2.03 Å", "delta_e_kcal_per_mol": 1.25}
{"conformer": "3", "shape": "H15-N1-N2-C3 -32°; N1-N2-C3-C4 59°; C4-C5-N6-O7 -178°; C5-N6-O7-H22 -75°; C4-C5-N8-O9 -156°; hydrogen bond O7-H···N11 2.03 Å; hydrogen bond O9-H···O7 2.11 Å", "delta_e_kcal_per_mol": 1.61}
{"conformer": "4", "shape": "H15-N1-N2-C3 156°; N1-N2-C3-C4 176°; C4-C5-N6-O7 69°; C5-N6-O7-H22 73°; C4-C5-N8-O9 -176°; hydrogen bond O7-H···N11 1.98 Å", "delta_e_kcal_per_mol": 3.69}
{"conformer": "5", "shape": "H15-N1-N2-C3 85°; N1-N2-C3-C4 68°; C4-C5-N6-O7 46°; C5-N6-O7-H22 130°; C4-C5-N8-O9 -175°; hydrogen bond N11-H···O9 2.29 Å", "delta_e_kcal_per_mol": 4.02}

### NN[C@H]1CC(NO)(NO)[C@@H]2NCC[C@H]12

{"conformer": "1", "shape": "H15-N1-N2-C3 86°; N1-N2-C3-C4 166°; C4-C5-N6-O7 -163°; C5-N6-O7-H22 -95°; C4-C5-N8-O9 -45°", "delta_e_kcal_per_mol": 0.00}
{"conformer": "2", "shape": "H15-N1-N2-C3 -30°; N1-N2-C3-C4 171°; C4-C5-N6-O7 90°; C5-N6-O7-H22 -79°; C4-C5-N8-O9 -169°", "delta_e_kcal_per_mol": 1.00}
{"conformer": "3", "shape": "H15-N1-N2-C3 96°; N1-N2-C3-C4 69°; C4-C5-N6-O7 -48°; C5-N6-O7-H22 -74°; C4-C5-N8-O9 -167°", "delta_e_kcal_per_mol": 1.39}
{"conformer": "4", "shape": "H15-N1-N2-C3 -159°; N1-N2-C3-C4 179°; C4-C5-N6-O7 -65°; C5-N6-O7-H22 -39°; C4-C5-N8-O9 -167°", "delta_e_kcal_per_mol": 3.28}
{"conformer": "5", "shape": "H15-N1-N2-C3 -88°; N1-N2-C3-C4 62°; C4-C5-N6-O7 179°; C5-N6-O7-H22 43°; C4-C5-N8-O9 -65°; hydrogen bond O9-H···N11 1.90 Å", "delta_e_kcal_per_mol": 5.48}

### NN[C@H]1C[C@H](OC(F)(F)F)[C@H]2Oc3cn[nH]c3[C@@H]21

{"conformer": "1", "shape": "H19-N1-N2-C3 -85°; N1-N2-C3-C4 -180°; C4-C5-O6-C7 89°; C5-O6-C7-F8 63°", "delta_e_kcal_per_mol": 0.00}
{"conformer": "2", "shape": "H19-N1-N2-C3 158°; N1-N2-C3-C4 -179°; C4-C5-O6-C7 155°; C5-O6-C7-F8 57°", "delta_e_kcal_per_mol": 0.32}
{"conformer": "3", "shape": "H19-N1-N2-C3 -30°; N1-N2-C3-C4 173°; C4-C5-O6-C7 88°; C5-O6-C7-F8 -57°", "delta_e_kcal_per_mol": 1.68}
{"conformer": "4", "shape": "H19-N1-N2-C3 -31°; N1-N2-C3-C4 175°; C4-C5-O6-C7 153°; C5-O6-C7-F8 -63°", "delta_e_kcal_per_mol": 1.98}
{"conformer": "5", "shape": "H19-N1-N2-C3 154°; N1-N2-C3-C4 64°; C4-C5-O6-C7 89°; C5-O6-C7-F8 -177°", "delta_e_kcal_per_mol": 2.23}

### NN[C@H]1C[C@H](OC(F)(F)F)[C@@H]2Oc3cn[nH]c3[C@H]21

{"conformer": "1", "shape": "H19-N1-N2-C3 151°; N1-N2-C3-C4 173°; C4-C5-O6-C7 99°; C5-O6-C7-F8 -58°", "delta_e_kcal_per_mol": 0.00}
{"conformer": "2", "shape": "H19-N1-N2-C3 -91°; N1-N2-C3-C4 174°; C4-C5-O6-C7 144°; C5-O6-C7-F8 175°", "delta_e_kcal_per_mol": 0.17}
{"conformer": "3", "shape": "H19-N1-N2-C3 85°; N1-N2-C3-C4 71°; C4-C5-O6-C7 99°; C5-O6-C7-F8 63°", "delta_e_kcal_per_mol": 1.24}
{"conformer": "4", "shape": "H19-N1-N2-C3 -157°; N1-N2-C3-C4 72°; C4-C5-O6-C7 144°; C5-O6-C7-F8 175°", "delta_e_kcal_per_mol": 1.24}
{"conformer": "5", "shape": "H19-N1-N2-C3 84°; N1-N2-C3-C4 71°; C4-C5-O6-C7 -180°; C5-O6-C7-F8 -27°", "delta_e_kcal_per_mol": 2.45}

### NN[C@H]1C[C@H](OCc2ccccc2)[C@H]2CCN[C@@H]2N1

{"conformer": "1", "shape": "H20-N1-N2-C3 -90°; N1-N2-C3-C4 -176°; C4-C5-O6-C7 85°; C5-O6-C7-C8 -78°; O6-C7-C8-C9 -55°; N2 on C3 axial; O6 on C5 equatorial; C15 on C14 equatorial; N17 on C18 equatorial; hydrogen bond N1-H···N19 2.25 Å", "delta_e_kcal_per_mol": 0.00}
{"conformer": "2", "shape": "H20-N1-N2-C3 -90°; N1-N2-C3-C4 -176°; C4-C5-O6-C7 73°; C5-O6-C7-C8 176°; O6-C7-C8-C9 -124°; N2 on C3 axial; O6 on C5 equatorial; C15 on C14 equatorial; N17 on C18 equatorial; hydrogen bond N1-H···N19 2.26 Å", "delta_e_kcal_per_mol": 0.11}
{"conformer": "3", "shape": "H20-N1-N2-C3 86°; N1-N2-C3-C4 70°; C4-C5-O6-C7 157°; C5-O6-C7-C8 -167°; O6-C7-C8-C9 45°; N2 on C3 axial; O6 on C5 equatorial; C15 on C14 equatorial; N17 on C18 equatorial", "delta_e_kcal_per_mol": 1.62}
{"conformer": "4", "shape": "H20-N1-N2-C3 88°; N1-N2-C3-C4 168°; C4-C5-O6-C7 73°; C5-O6-C7-C8 173°; O6-C7-C8-C9 -72°; N2 on C3 axial; O6 on C5 equatorial; C15 on C14 equatorial; N17 on C18 equatorial", "delta_e_kcal_per_mol": 2.74}
{"conformer": "5", "shape": "H20-N1-N2-C3 -88°; N1-N2-C3-C4 71°; C4-C5-O6-C7 -75°; C5-O6-C7-C8 79°; O6-C7-C8-C9 -132°; N2 on C3 axial; O6 on C5 equatorial; C15 on C14 equatorial; N17 on C18 equatorial", "delta_e_kcal_per_mol": 2.81}